## Proton affinities of Cc1cccc(N)c1F (calculated, isolated molecules, 298.15 K, ±0.02 eV)

| ion formed | atom | proton affinity (eV) |
| --- | --- | --- |
| Cc1cccc([NH3+])c1F | N | 9.062 |